**Conformers, computed (isolated molecules, atoms numbered as in the SMILES, hydrogens last, machine-learned potential, ±0.004 eV)**

CSc1ccccc1Oc1c(C(C)(C)C)sc(NCN(C)C)c1Cl:

| conformer | shape | ΔE (eV) |
| --- | --- | --- |
| 1 | C1-S2-C3-C4 -120°; C7-C8-O9-C10 7°; C8-O9-C10-C11 -109°; C10-C11-C12-C13 -179°; S16-C17-N18-C19 -24° | 0.000 |
| 2 | C1-S2-C3-C4 120°; C7-C8-O9-C10 -9°; C8-O9-C10-C11 110°; C10-C11-C12-C13 -59°; S16-C17-N18-C19 34° | 0.009 |
| 3 | C1-S2-C3-C4 -118°; C7-C8-O9-C10 -20°; C8-O9-C10-C11 114°; C10-C11-C12-C13 -173°; S16-C17-N18-C19 -43° | 0.039 |
| 4 | C1-S2-C3-C4 119°; C7-C8-O9-C10 -6°; C8-O9-C10-C11 108°; C10-C11-C12-C13 180°; S16-C17-N18-C19 -114° | 0.051 |
| 5 | C1-S2-C3-C4 -122°; C7-C8-O9-C10 -16°; C8-O9-C10-C11 105°; C10-C11-C12-C13 146°; S16-C17-N18-C19 -46° | 0.062 |

CSc1ccccc1P(C)C:

| conformer | shape | ΔE (eV) |
| --- | --- | --- |
| 1 | C1-S2-C3-C4 -98°; C7-C8-P9-C10 -103° | 0.000 |
| 2 | C1-S2-C3-C4 -66°; C7-C8-P9-C10 108° | 0.058 |
| 3 | C1-S2-C3-C4 -69°; C7-C8-P9-C10 -128° | 0.150 |

CSc1cccn1[C@H](CCO)[C@H](O)S(=O)(=O)[C@@H]1C[C@H]2CO[C@H]21:

| conformer | shape | ΔE (eV) |
| --- | --- | --- |
| 1 | C1-S2-C3-C4 -40°; C6-N7-C8-C9 -123°; N7-C8-C9-C10 54°; C8-C9-C10-O11 60°; C9-C10-O11-H34 -172° | 0.000 |
| 2 | C1-S2-C3-C4 109°; C6-N7-C8-C9 65°; N7-C8-C9-C10 60°; C8-C9-C10-O11 63°; C9-C10-O11-H34 -78° | 0.052 |
| 3 | C1-S2-C3-C4 69°; C6-N7-C8-C9 55°; N7-C8-C9-C10 57°; C8-C9-C10-O11 62°; C9-C10-O11-H34 -159° | 0.090 |
| 4 | C1-S2-C3-C4 -95°; C6-N7-C8-C9 36°; N7-C8-C9-C10 64°; C8-C9-C10-O11 176°; C9-C10-O11-H34 68°; hydrogen bond O13-H···O15 2.13 Å | 0.167 |
| 5 | C1-S2-C3-C4 -83°; C6-N7-C8-C9 60°; N7-C8-C9-C10 -178°; C8-C9-C10-O11 -50°; C9-C10-O11-H34 -173°; hydrogen bond O13-H···O16 2.23 Å | 0.223 |

CSc1cccn1[C@H](CCO)[C@@H](O)S(=O)(=O)[C@H]1C[C@@H]2CO[C@@H]21:

| conformer | shape | ΔE (eV) |
| --- | --- | --- |
| 1 | C1-S2-C3-C4 101°; C6-N7-C8-C9 90°; N7-C8-C9-C10 -46°; C8-C9-C10-O11 -74°; C9-C10-O11-H34 169°; hydrogen bond O13-H···O11 1.73 Å | 0.000 |
| 2 | C1-S2-C3-C4 83°; C6-N7-C8-C9 68°; N7-C8-C9-C10 53°; C8-C9-C10-O11 -83°; C9-C10-O11-H34 76°; hydrogen bond O13-H···O16 2.05 Å | 0.062 |
| 3 | C1-S2-C3-C4 -107°; C6-N7-C8-C9 68°; N7-C8-C9-C10 166°; C8-C9-C10-O11 -62°; C9-C10-O11-H34 94°; hydrogen bond O11-H···O16 1.98 Å; hydrogen bond O13-H···O15 2.04 Å | 0.071 |
| 4 | C1-S2-C3-C4 -83°; C6-N7-C8-C9 -105°; N7-C8-C9-C10 67°; C8-C9-C10-O11 56°; C9-C10-O11-H34 56° | 0.172 |